**Bond dissociation enthalpies (calculated, gas phase, 298.15 K, some bonds left out, ±0.5 kcal/mol)**

Oc1nc2ccc(F)cc2[nH]1:

bond  radicals formed                                bond dissociation enthalpy (kcal/mol)
O-H   [O]c1nc2ccc(F)cc2[nH]1 + hydrogen atom ([H])   80.6
N-H   OC1=Nc2ccc(F)cc2[N]1 + hydrogen atom ([H])     92.9
C-H   Oc1nc2[c]cc(F)cc2[nH]1 + hydrogen atom ([H])   114.9
C-H   Oc1nc2c[c]c(F)cc2[nH]1 + hydrogen atom ([H])   115.5
C-H   Oc1nc2ccc(F)[c]c2[nH]1 + hydrogen atom ([H])   116.2
C-O   hydroxyl radical ([OH]) + Fc1ccc2n[c][nH]c2c1  120.8
C-F   Oc1nc2cc[c]cc2[nH]1 + fluorine atom ([F])      126.2

CC(=O)Cc1cccc(P(=O)(O)O)c1:

bond  radicals formed                                       bond dissociation enthalpy (kcal/mol)
C-C   acetyl radical (C[C]=O) + [CH2]c1cccc(P(=O)(O)O)c1    71.7
C-H   CC(=O)[CH]c1cccc(P(=O)(O)O)c1 + hydrogen atom ([H])   84.1
C-C   methyl radical ([CH3]) + O=[C]Cc1cccc(P(=O)(O)O)c1    85.1
C-H   [CH2]C(=O)Cc1cccc(P(=O)(O)O)c1 + hydrogen atom ([H])  96.4
C-C   [CH2]C(C)=O + O=P(O)(O)c1c[c]ccc1                     97.4
C-P   CC(=O)Cc1c[c]ccc1 + O=[P](O)O                         103.0
C-H   CC(=O)Cc1c[c]cc(P(=O)(O)O)c1 + hydrogen atom ([H])    113.0
C-H   CC(=O)Cc1[c]c(P(=O)(O)O)ccc1 + hydrogen atom ([H])    113.3
C-H   CC(=O)Cc1[c]ccc(P(=O)(O)O)c1 + hydrogen atom ([H])    113.5
C-H   CC(=O)Cc1cc[c]c(P(=O)(O)O)c1 + hydrogen atom ([H])    113.6
O-H   CC(=O)Cc1cccc(P([O])(=O)O)c1 + hydrogen atom ([H])    114.6
O-P   CC(=O)Cc1cccc([P](=O)O)c1 + hydroxyl radical ([OH])   120.0

CSC1CC(N(C)C)CO1:

bond  radicals formed                             bond dissociation enthalpy (kcal/mol)
C-S   C[S] + CN(C)C1C[CH]OC1                      70.2
C-S   methyl radical ([CH3]) + CN(C)C1COC([S])C1  75.1
C-N   CSC1C[CH]CO1 + C[N]C                        77.7
C-N   C[N]C1COC(SC)C1 + methyl radical ([CH3])    78.4
C-H   CS[C]1CC(N(C)C)CO1 + hydrogen atom ([H])    91.5
C-H   CSC1C[C](N(C)C)CO1 + hydrogen atom ([H])    91.6
C-H   [CH2]N(C)C1COC(SC)C1 + hydrogen atom ([H])  93.1
C-H   [CH2]SC1CC(N(C)C)CO1 + hydrogen atom ([H])  94.6
C-H   CSC1CC(N(C)C)[CH]O1 + hydrogen atom ([H])   95.7
C-H   CSC1[CH]C(N(C)C)CO1 + hydrogen atom ([H])   98.2

FC(F)C1CNCSC1:

bond  radicals formed                         bond dissociation enthalpy (kcal/mol)
C-H   FC(F)C1CN[CH]SC1 + hydrogen atom ([H])  90.8
C-H   FC(F)C1[CH]SCNC1 + hydrogen atom ([H])  93.2
C-C   F[CH]F + [CH]1CNCSC1                    93.5
N-H   FC(F)C1C[N]CSC1 + hydrogen atom ([H])   96.1
C-H   FC(F)[C]1CNCSC1 + hydrogen atom ([H])   98.6
C-H   F[C](F)C1CNCSC1 + hydrogen atom ([H])   101.0
C-F   fluorine atom ([F]) + F[CH]C1CNCSC1     120.9